Enthalpies of isomers of C9H11ClO2, computed (isolated molecules, 298.15 K, ±0.9 kJ/mol)

isomer: relative enthalpy (kJ/mol)
CC(=O)O/C=C/C=C/C=C/CCl: 0
CC(=O)O/C=C/C=C\C=C\CCl: 6
CC(=O)O/C=C/C=C/C=C\CCl: 6
CC(=O)O/C=C/C=C\C=C/CCl: 12